Isomers, computed (gas phase, 298.15 K):

C10H9N3O7 (±1.3 kJ/mol):

| isomer | enthalpy above the lowest of these (kJ/mol) |
| --- | --- |
| COC(=O)/C(COC(=O)c1ncccc1[N+](=O)[O-])=N/O | 0.0 |
| COC(=O)/C(COC(=O)c1ncccc1[N+](=O)[O-])=N\O | 4.4 |

C16H29NO2 (±1.2 kJ/mol):

| isomer | enthalpy above the lowest of these (kJ/mol) |
| --- | --- |
| COC(=O)[C@@H](C1CCCCC1)[C@@H]1CN[C@H](C(C)C)C1 | 2.2 |
| COC(=O)[C@@H](C1CCCCC1)[C@H]1CN[C@@H](C(C)C)C1 | 0.0 |
| COC(=O)[C@@H](C1CCCCC1)[C@@H]1CN[C@@H](C(C)C)C1 | 6.4 |
| COC(=O)[C@@H](C1CCCCC1)[C@H]1CN[C@H](C(C)C)C1 | 6.0 |

C14H20O (±1 kJ/mol):

| isomer | enthalpy above the lowest of these (kJ/mol) |
| --- | --- |
| CC(C)(C)[C@@H](O)/C=C\Cc1ccccc1 | 7.4 |
| CC(C)(C)[C@@H](O)/C=C/Cc1ccccc1 | 0.0 |

C17H24O5S (±1.4 kJ/mol):

| isomer | enthalpy above the lowest of these (kJ/mol) |
| --- | --- |
| C[C@@]1(Oc2ccccc2)C[C@]1(O[C@H]1CCCCOC1)S(C)(=O)=O | 0.0 |
| C[C@@]1(Oc2ccccc2)C[C@]1(O[C@@H]1CCCCOC1)S(C)(=O)=O | 0.7 |
| C[C@@]1(Oc2ccccc2)C[C@@]1(O[C@H]1CCCCOC1)S(C)(=O)=O | 4.7 |
| C[C@@]1(Oc2ccccc2)C[C@@]1(O[C@@H]1CCCCOC1)S(C)(=O)=O | 1.6 |

C10H9BrN2O2 (±3 kJ/mol):

| isomer | enthalpy above the lowest of these (kJ/mol) |
| --- | --- |
| N#CC[C@@H](Br)Cc1ccc([N+](=O)[O-])cc1 | 2.0 |
| N#Cc1ccc(CC[C@@H](Br)[N+](=O)[O-])cc1 | 14.2 |
| N#Cc1ccc([C@@H](Br)CC[N+](=O)[O-])cc1 | 0.0 |

C11H18ClN3O3 (±1.2 kJ/mol):

| isomer | enthalpy above the lowest of these (kJ/mol) |
| --- | --- |
| OCN(Cc1ccno1)[C@@H]1CC[C@H](Cl)C[C@H]1NO | 2.2 |
| OCN(Cc1ccno1)[C@@H]1CC[C@@H](Cl)C[C@H]1NO | 8.5 |
| OCN(Cc1ccno1)[C@@H]1CC[C@H](Cl)C[C@@H]1NO | 22.1 |
| OCN(Cc1ccno1)[C@@H]1CC[C@@H](Cl)C[C@@H]1NO | 0.0 |

C6H17NSi (±1.5 kJ/mol):

| isomer | enthalpy above the lowest of these (kJ/mol) |
| --- | --- |
| C[Si](C)(C)CCCN | 0.0 |
| CC(C)(C)C[C@@H](N)[SiH3] | 126.4 |

C8H12O4S (±1 kJ/mol):

| isomer | enthalpy above the lowest of these (kJ/mol) |
| --- | --- |
| C=CO[C@@H](/C=C\[S@@](C)=O)CC(=O)O | 10.9 |
| C=CO[C@@H](/C=C/[S@@](C)=O)CC(=O)O | 0.9 |
| C=CO[C@@H](/C=C\[S@](C)=O)CC(=O)O | 12.6 |
| C=CO[C@@H](/C=C/[S@](C)=O)CC(=O)O | 0.0 |